**Calculated bond lengths and angles (gas phase, atoms numbered as in the SMILES, hydrogens last)**

CSC/C=C\C(=O)CO:

| bond | length (Å) |
| --- | --- |
| C1-S2 | 1.800 |
| S2-C3 | 1.817 |
| C3-C4 | 1.488 |
| C4=C5 | 1.343 |
| C5-C6 | 1.473 |
| C6=O7 | 1.219 |
| C6-C8 | 1.514 |
| C8-O9 | 1.394 |

| angle | value (degrees) |
| --- | --- |
| C1-S2-C3 | 99.6 |
| S2-C3-C4 | 109.2 |
| C3-C4-C5 | 127.5 |
| C4-C5-C6 | 126.6 |
| C5-C6-O7 | 125.5 |
| C5-C6-C8 | 115.7 |
| O7-C6-C8 | 118.8 |
| C6-C8-O9 | 111.4 |

OCCc1nnncc1NO:

| bond | length (Å) |
| --- | --- |
| O1-C2 | 1.428 |
| C2-C3 | 1.517 |
| C3-C4 | 1.500 |
| C4:N5 | 1.332 |
| N5:N6 | 1.325 |
| N6:N7 | 1.317 |
| N7:C8 | 1.335 |
| C8:C9 | 1.385 |
| C9-N10 | 1.392 |
| N10-O11 | 1.418 |
| C9:C4 | 1.397 |

| angle | value (degrees) |
| --- | --- |
| O1-C2-C3 | 107.7 |
| C2-C3-C4 | 112.5 |
| C3-C4-N5 | 115.9 |
| C3-C4-C9 | 123.4 |
| N5-C4-C9 | 120.6 |
| C4-N5-N6 | 121.4 |
| N5-N6-N7 | 120.6 |
| N6-N7-C8 | 120.3 |
| N7-C8-C9 | 122.0 |
| C8-C9-N10 | 124.4 |
| C8-C9-C4 | 115.1 |
| N10-C9-C4 | 120.5 |
| C9-N10-O11 | 111.6 |

F[C@H](C[C@H]1CO1)Oc1ccccc1:

| bond | length (Å) |
| --- | --- |
| F1-C2 | 1.385 |
| C2-C3 | 1.507 |
| C3-C4 | 1.499 |
| C4-C5 | 1.460 |
| C5-O6 | 1.430 |
| C2-O7 | 1.383 |
| O7-C8 | 1.377 |
| C8:C9 | 1.391 |
| C9:C10 | 1.387 |
| C10:C11 | 1.392 |
| C11:C12 | 1.388 |
| C12:C13 | 1.393 |
| O6-C4 | 1.433 |
| C13:C8 | 1.390 |

| angle | value (degrees) |
| --- | --- |
| F1-C2-C3 | 108.7 |
| F1-C2-O7 | 109.6 |
| C3-C2-O7 | 108.3 |
| C2-C3-C4 | 111.0 |
| C3-C4-C5 | 121.3 |
| C3-C4-O6 | 115.0 |
| C5-C4-O6 | 59.3 |
| C4-C5-O6 | 59.4 |
| C5-O6-C4 | 61.3 |
| C2-O7-C8 | 117.8 |
| O7-C8-C9 | 115.5 |
| O7-C8-C13 | 123.7 |
| C9-C8-C13 | 120.8 |
| C8-C9-C10 | 119.6 |

O=C(C/C=N/[C@H]1CCCC[C@@H]2CCSC[C@H]21)c1cc(S)ccn1:

| bond | length (Å) |
| --- | --- |
| O1=C2 | 1.210 |
| C2-C3 | 1.511 |
| C3-C4 | 1.502 |
| C4=N5 | 1.267 |
| N5-C6 | 1.453 |
| C6-C7 | 1.533 |
| C7-C8 | 1.528 |
| C8-C9 | 1.530 |
| C9-C10 | 1.528 |
| C10-C11 | 1.532 |
| C11-C12 | 1.532 |
| C12-C13 | 1.519 |
| C13-S14 | 1.803 |
| S14-C15 | 1.803 |
| C15-C16 | 1.529 |
| C2-C17 | 1.504 |
| C17:C18 | 1.389 |
| C18:C19 | 1.392 |
| C19-S20 | 1.754 |
| C19:C21 | 1.394 |
| C21:C22 | 1.388 |
| C22:N23 | 1.335 |
| C16-C6 | 1.540 |
| N23:C17 | 1.337 |
| C16-C11 | 1.536 |

| angle | value (degrees) |
| --- | --- |
| O1-C2-C3 | 123.0 |
| O1-C2-C17 | 120.7 |
| C3-C2-C17 | 116.3 |
| C2-C3-C4 | 109.2 |
| C3-C4-N5 | 119.8 |
| C4-N5-C6 | 118.6 |
| N5-C6-C7 | 110.2 |
| N5-C6-C16 | 110.0 |
| C7-C6-C16 | 113.9 |
| C6-C7-C8 | 116.6 |
| C7-C8-C9 | 115.9 |
| C8-C9-C10 | 115.4 |
| C9-C10-C11 | 114.5 |
| C10-C11-C12 | 108.9 |

NS(=O)(=O)c1cnc(OC(F)(F)F)nc1:

| bond | length (Å) |
| --- | --- |
| N1-S2 | 1.637 |
| S2=O3 | 1.425 |
| S2=O4 | 1.425 |
| S2-C5 | 1.756 |
| C5:C6 | 1.392 |
| C6:N7 | 1.328 |
| N7:C8 | 1.327 |
| C8-O9 | 1.360 |
| O9-C10 | 1.368 |
| C10-F11 | 1.323 |
| C10-F12 | 1.322 |
| C10-F13 | 1.319 |
| C8:N14 | 1.320 |
| N14:C15 | 1.334 |
| C15:C5 | 1.385 |

| angle | value (degrees) |
| --- | --- |
| N1-S2-O3 | 107.9 |
| N1-S2-O4 | 107.2 |
| N1-S2-C5 | 103.7 |
| O3-S2-O4 | 123.1 |
| O3-S2-C5 | 106.6 |
| O4-S2-C5 | 106.8 |
| S2-C5-C6 | 121.4 |
| S2-C5-C15 | 121.3 |
| C6-C5-C15 | 117.4 |
| C5-C6-N7 | 121.8 |
| C6-N7-C8 | 115.0 |
| N7-C8-O9 | 112.0 |
| N7-C8-N14 | 128.9 |
| O9-C8-N14 | 119.1 |

COC(=O)Cc1cccc(P(=O)(O)O)c1:

| bond | length (Å) |
| --- | --- |
| C1-O2 | 1.433 |
| O2-C3 | 1.340 |
| C3=O4 | 1.205 |
| C3-C5 | 1.509 |
| C5-C6 | 1.510 |
| C6:C7 | 1.394 |
| C7:C8 | 1.391 |
| C8:C9 | 1.389 |
| C9:C10 | 1.395 |
| C10-P11 | 1.780 |
| P11=O12 | 1.460 |
| P11-O13 | 1.596 |
| P11-O14 | 1.584 |
| C10:C15 | 1.395 |
| C15:C6 | 1.392 |

| angle | value (degrees) |
| --- | --- |
| C1-O2-C3 | 114.4 |
| O2-C3-O4 | 123.9 |
| O2-C3-C5 | 111.4 |
| O4-C3-C5 | 124.7 |
| C3-C5-C6 | 109.5 |
| C5-C6-C7 | 120.2 |
| C5-C6-C15 | 120.7 |
| C7-C6-C15 | 119.1 |
| C6-C7-C8 | 120.7 |
| C7-C8-C9 | 120.1 |
| C8-C9-C10 | 119.5 |
| C9-C10-P11 | 121.7 |
| C9-C10-C15 | 120.2 |
| P11-C10-C15 | 118.1 |